## Bonds broken and formed (calculated, isolated molecules, 298.15 K, bond dissociation enthalpies in kcal/mol, machine-learned potential, ±0.6 kcal/mol)

CC(C)(C)c1cc2ccccc2[nH]1 + N → CC(C)(C)N + c1ccc2[nH]ccc2c1; broken C-C in CC(C)(C)c1cc2ccccc2[nH]1 107.6, N-H in N 107.2; formed C-N in CC(C)(C)N 85.8, C-H in c1ccc2[nH]ccc2c1 119.1; ΔH 214.8 - 204.9 = 9.9 kcal/mol